Relaxed molecules, calculated positions (Å). Atoms in the order of the SMILES, hydrogens last

**CC(=O)C/C=C\C=C/c1ccc(F)cc1**

Bonds of each atom but hydrogen, with their lengths:
C1: C2 1.503, H16 1.093, H17 1.086, H18 1.090
C2: C1 1.503, O3 1.211, C4 1.521
O3: C2 1.211
C4: C2 1.521, C5 1.491, H19 1.088, H20 1.097
C5: C4 1.491, C6 1.338, H21 1.082
C6: C5 1.338, C7 1.470, H22 1.086
C7: C6 1.470, C8 1.345, H23 1.086
C8: C7 1.345, C9 1.470, H24 1.084
C9: C8 1.470, C10 1.399, C15 1.400
C10: C9 1.399, C11 1.389, H25 1.080
C11: C10 1.389, C12 1.382, H26 1.079
C12: C11 1.382, F13 1.342, C14 1.383
F13: C12 1.342
C14: C12 1.383, C15 1.391, H27 1.079
C15: C9 1.400, C14 1.391, H28 1.082

Double bonds: C2=O3, C5=C6, C7=C8
Aromatic bonds: C9:C10, C9:C15, C10:C11, C11:C12, C12:C14, C14:C15

Angles: C1–C2–O3 122°, C1–C2–C4 116°, O3–C2–C4 122°, C2–C4–C5 113°, C4–C5–C6 126°, C5–C6–C7 127°, C6–C7–C8 130°, C7–C8–C9 130°, C8–C9–C10 124°, C8–C9–C15 118°, C10–C9–C15 118°, C9–C10–C11 121°, C10–C11–C12 119°, C11–C12–F13 119°, C11–C12–C14 122°, F13–C12–C14 119°, C12–C14–C15 118°, C9–C15–C14 122°

28
CC(=O)C/C=C\C=C/c1ccc(F)cc1
C 2.130 -1.139 1.027
C 1.516 0.157 1.478
O 2.102 1.214 1.404
C 0.112 0.055 2.055
C -0.590 1.369 2.121
C -1.749 1.663 1.520
C -2.594 0.763 0.722
C -2.292 0.002 -0.345
C -1.033 -0.124 -1.093
C -0.061 0.881 -1.153
C 1.096 0.717 -1.904
C 1.275 -0.463 -2.601
F 2.394 -0.628 -3.324
C 0.338 -1.480 -2.581
C -0.817 -1.295 -1.829
H 1.585 -1.499 0.151
H 3.175 -0.990 0.771
H 2.034 -1.897 1.804
H -0.458 -0.683 1.494
H 0.240 -0.351 3.066
H -0.105 2.140 2.705
H -2.168 2.648 1.701
H -3.631 0.729 1.042
H -3.095 -0.616 -0.730
H -0.205 1.801 -0.606
H 1.853 1.485 -1.941
H 0.510 -2.383 -3.146
H -1.566 -2.076 -1.810

**C#C[C@H](CB(O)O)OC(C)=O**

Bonds of each atom but hydrogen, with their lengths:
C1: C2 1.205, H12 1.063
C2: C1 1.205, C3 1.465
C3: C2 1.465, C4 1.522, O8 1.443, H13 1.090
C4: C3 1.522, B5 1.585, H14 1.089, H15 1.094
B5: C4 1.585, O6 1.363, O7 1.360
O6: B5 1.363, H16 0.961
O7: B5 1.360, H17 0.960
O8: C3 1.443, C9 1.352
C9: O8 1.352, C10 1.497, O11 1.203
C10: C9 1.497, H18 1.084, H19 1.088, H20 1.087
O11: C9 1.203

Double bond: C9=O11
Triple bond: C1#C2

Angles: C1–C2–C3 178°, C2–C3–C4 113°, C2–C3–O8 106°, C4–C3–O8 110°, C3–C4–B5 116°, C4–B5–O6 125°, C4–B5–O7 117°, O6–B5–O7 118°, C3–O8–C9 115°, O8–C9–C10 111°, O8–C9–O11 124°, C10–C9–O11 126°

20
C#C[C@H](CB(O)O)OC(C)=O
C -1.882 1.312 -1.981
C -1.027 0.804 -1.301
C -0.022 0.133 -0.473
C -0.634 -0.830 0.534
B -1.485 -2.027 -0.062
O -2.233 -1.960 -1.200
O -1.483 -3.195 0.634
O 0.699 1.181 0.208
C 1.978 0.882 0.528
C 2.615 2.019 1.265
O 2.507 -0.162 0.250
H -2.624 1.780 -2.581
H 0.684 -0.394 -1.115
H 0.172 -1.244 1.138
H -1.277 -0.253 1.205
H -2.218 -1.092 -1.612
H -2.053 -3.850 0.225
H 3.652 1.777 1.470
H 2.081 2.192 2.197
H 2.548 2.928 0.672

**CN(C=O)CCCO**

Bonds of each atom but hydrogen, with their lengths:
C1: N2 1.445, H9 1.087, H10 1.090, H11 1.090
N2: C1 1.445, C3 1.346, C5 1.456
C3: N2 1.346, O4 1.222, H12 1.098
O4: C3 1.222
C5: N2 1.456, C6 1.523, H13 1.090, H14 1.088
C6: C5 1.523, C7 1.523, H15 1.093, H16 1.091
C7: C6 1.523, O8 1.411, H17 1.089, H18 1.096
O8: C7 1.411, H19 0.967

Double bond: C3=O4

Angles: C1–N2–C3 121°, C1–N2–C5 118°, C3–N2–C5 120°, N2–C3–O4 125°, N2–C5–C6 113°, C5–C6–C7 113°, C6–C7–O8 112°

19
CN(C=O)CCCO
C 1.005 0.255 1.969
N -0.126 0.213 1.070
C -1.164 -0.615 1.288
O -2.125 -0.752 0.545
C -0.106 1.067 -0.109
C 0.646 0.459 -1.286
C 0.019 -0.836 -1.784
O -1.325 -0.666 -2.177
H 0.834 -0.428 2.797
H 1.141 1.261 2.365
H 1.920 -0.045 1.458
H -1.076 -1.176 2.228
H 0.347 2.015 0.181
H -1.139 1.256 -0.392
H 1.689 0.275 -1.016
H 0.643 1.189 -2.097
H 0.566 -1.188 -2.658
H 0.102 -1.612 -1.015
H -1.852 -0.676 -1.366

**O=C(Cc1ccccc1)SCOC(F)(F)F**

Bonds of each atom but hydrogen, with their lengths:
O1: C2 1.203
C2: O1 1.203, C3 1.513, S10 1.791
C3: C2 1.513, C4 1.510, H17 1.090, H18 1.088
C4: C3 1.510, C5 1.393, C9 1.392
C5: C4 1.393, C6 1.390, H19 1.082
C6: C5 1.390, C7 1.391, H20 1.080
C7: C6 1.391, C8 1.391, H21 1.081
C8: C7 1.391, C9 1.390, H22 1.080
C9: C4 1.392, C8 1.390, H23 1.083
S10: C2 1.791, C11 1.796
C11: S10 1.796, O12 1.427, H24 1.086, H25 1.086
O12: C11 1.427, C13 1.341
C13: O12 1.341, F14 1.337, F15 1.340, F16 1.317
F14: C13 1.337
F15: C13 1.340
F16: C13 1.317

Double bond: O1=C2
Aromatic bonds: C4:C5, C4:C9, C5:C6, C6:C7, C7:C8, C8:C9

Angles: O1–C2–C3 124°, O1–C2–S10 124°, C3–C2–S10 112°, C2–C3–C4 110°, C3–C4–C5 120°, C3–C4–C9 121°, C5–C4–C9 119°, C4–C5–C6 120°, C5–C6–C7 120°, C6–C7–C8 120°, C7–C8–C9 120°, C4–C9–C8 120°, C2–S10–C11 99°, S10–C11–O12 113°, C11–O12–C13 115°, O12–C13–F14 113°, O12–C13–F15 112°, O12–C13–F16 108°, F14–C13–F15 106°, F14–C13–F16 109°, F15–C13–F16 108°

25
O=C(Cc1ccccc1)SCOC(F)(F)F
O 1.325 -1.687 1.147
C 0.855 -1.539 0.050
C 1.588 -0.895 -1.107
C 1.445 0.606 -1.022
C 2.282 1.341 -0.185
C 2.139 2.720 -0.085
C 1.153 3.374 -0.816
C 0.310 2.644 -1.647
C 0.457 1.265 -1.748
S -0.813 -2.023 -0.387
C -1.383 -2.535 1.237
O -2.016 -1.485 1.967
C -3.347 -1.408 1.819
F -3.720 -1.298 0.540
F -3.972 -2.491 2.301
F -3.778 -0.353 2.479
H 1.183 -1.262 -2.050
H 2.633 -1.188 -1.028
H 3.044 0.831 0.390
H 2.796 3.282 0.563
H 1.042 4.447 -0.740
H -0.460 3.145 -2.215
H -0.202 0.698 -2.394
H -2.054 -3.381 1.117
H -0.505 -2.809 1.814

**C=C[C@H]1C=CCC[C@H]1SC**

Bonds of each atom but hydrogen, with their lengths:
C1: C2 1.333, H11 1.081, H12 1.081
C2: C1 1.333, C3 1.508, H13 1.085
C3: C2 1.508, C4 1.504, C8 1.540, H14 1.095
C4: C3 1.504, C5 1.335, H15 1.085
C5: C4 1.335, C6 1.500, H16 1.085
C6: C5 1.500, C7 1.527, H17 1.091, H18 1.094
C7: C6 1.527, C8 1.522, H19 1.090, H20 1.091
C8: C3 1.540, C7 1.522, S9 1.815, H21 1.094
S9: C8 1.815, C10 1.800
C10: S9 1.800, H22 1.089, H23 1.089, H24 1.088

Double bonds: C1=C2, C4=C5

Angles: C1–C2–C3 125°, C2–C3–C4 113°, C2–C3–C8 112°, C4–C3–C8 110°, C3–C4–C5 124°, C4–C5–C6 123°, C5–C6–C7 112°, C6–C7–C8 110°, C3–C8–C7 110°, C3–C8–S9 110°, C7–C8–S9 113°, C8–S9–C10 99°

24
C=C[C@H]1C=CCC[C@H]1SC
C 0.686 -2.881 0.041
C 1.318 -1.712 -0.057
C 0.834 -0.519 -0.843
C -0.278 -0.865 -1.794
C -1.548 -0.492 -1.624
C -2.026 0.300 -0.443
C -0.976 0.348 0.664
C 0.392 0.644 0.065
S 1.667 0.983 1.311
C 1.184 2.660 1.753
H -0.253 -3.059 -0.464
H 1.100 -3.685 0.633
H 2.258 -1.575 0.468
H 1.687 -0.160 -1.429
H -0.006 -1.456 -2.662
H -2.282 -0.761 -2.376
H -2.954 -0.130 -0.063
H -2.275 1.315 -0.767
H -1.242 1.103 1.404
H -0.925 -0.612 1.180
H 0.326 1.540 -0.559
H 1.202 3.309 0.879
H 0.197 2.683 2.212
H 1.913 3.019 2.476

**CC(=O)O[C@H](Cc1ccc([N+](=O)[O-])cc1)C(=O)O**

Bonds of each atom but hydrogen, with their lengths:
C1: C2 1.495, H19 1.087, H20 1.088, H21 1.084
C2: C1 1.495, O3 1.202, O4 1.358
O3: C2 1.202
O4: C2 1.358, C5 1.416
C5: O4 1.416, C6 1.528, C16 1.519, H22 1.091
C6: C5 1.528, C7 1.505, H23 1.090, H24 1.089
C7: C6 1.505, C8 1.396, C15 1.394
C8: C7 1.396, C9 1.386, H25 1.080
C9: C8 1.386, C10 1.386, H26 1.079
C10: C9 1.386, N11 1.467, C14 1.384
N11: C10 1.467, O12 1.222, O13 1.222
O12: N11 1.222
O13: N11 1.222
C14: C10 1.384, C15 1.389, H27 1.078
C15: C7 1.394, C14 1.389, H28 1.082
C16: C5 1.519, O17 1.197, O18 1.347
O17: C16 1.197
O18: C16 1.347, H29 0.966

Double bonds: C2=O3, N11=O12, C16=O17
Aromatic bonds: C7:C8, C7:C15, C8:C9, C9:C10, C10:C14, C14:C15

Angles: C1–C2–O3 126°, C1–C2–O4 111°, O3–C2–O4 123°, C2–O4–C5 115°, O4–C5–C6 108°, O4–C5–C16 109°, C6–C5–C16 112°, C5–C6–C7 113°, C6–C7–C8 121°, C6–C7–C15 120°, C8–C7–C15 119°, C7–C8–C9 121°, C8–C9–C10 119°, C9–C10–N11 119°, C9–C10–C14 122°, N11–C10–C14 119°, C10–N11–O12 118°, C10–N11–O13 118°, O12–N11–O13 125°, C10–C14–C15 118°, C7–C15–C14 121°, C5–C16–O17 126°, C5–C16–O18 110°, O17–C16–O18 124°

29
CC(=O)O[C@H](Cc1ccc([N+](=O)[O-])cc1)C(=O)O
C 3.407 1.763 -1.134
C 2.000 2.093 -1.517
O 1.650 2.673 -2.510
O 1.124 1.636 -0.585
C -0.240 1.753 -0.947
C -1.082 1.503 0.303
C -0.977 0.095 0.823
C 0.121 -0.302 1.588
C 0.233 -1.605 2.048
C -0.771 -2.507 1.732
N -0.665 -3.886 2.222
O -1.563 -4.662 1.931
O 0.315 -4.174 2.893
C -1.875 -2.149 0.978
C -1.969 -0.839 0.526
C -0.554 0.751 -2.044
O 0.195 -0.086 -2.459
O -1.817 0.917 -2.481
H 3.569 1.952 -0.076
H 3.566 0.702 -1.316
H 4.093 2.344 -1.739
H -0.441 2.751 -1.339
H -2.118 1.733 0.056
H -0.752 2.214 1.059
H 0.895 0.415 1.820
H 1.074 -1.927 2.642
H -2.636 -2.881 0.761
H -2.826 -0.539 -0.062
H -1.955 0.261 -3.176

**COCCC(=N)OCSC**

Bonds of each atom but hydrogen, with their lengths:
C1: O2 1.411, H11 1.094, H12 1.085, H13 1.093
O2: C1 1.411, C3 1.412
C3: O2 1.412, C4 1.512, H14 1.097, H15 1.096
C4: C3 1.512, C5 1.506, H16 1.091, H17 1.090
C5: C4 1.506, N6 1.266, O7 1.353
N6: C5 1.266, H18 1.015
O7: C5 1.353, C8 1.431
C8: O7 1.431, S9 1.781, H19 1.089, H20 1.088
S9: C8 1.781, C10 1.801
C10: S9 1.801, H21 1.086, H22 1.088, H23 1.088

Double bond: C5=N6

Angles: C1–O2–C3 111°, O2–C3–C4 109°, C3–C4–C5 114°, C4–C5–N6 129°, C4–C5–O7 110°, N6–C5–O7 121°, C5–O7–C8 115°, O7–C8–S9 109°, C8–S9–C10 99°

23
COCCC(=N)OCSC
C 3.405 -0.887 2.105
O 2.129 -0.439 1.702
C 1.384 -1.478 1.103
C 0.020 -0.956 0.710
C 0.042 0.057 -0.404
N 0.986 0.817 -0.771
O -1.160 0.080 -1.025
C -1.284 1.066 -2.054
S -2.913 0.976 -2.768
C -3.865 1.564 -1.357
H 3.983 -1.249 1.250
H 3.918 -0.042 2.553
H 3.322 -1.693 2.839
H 1.915 -1.859 0.222
H 1.270 -2.308 1.809
H -0.463 -0.506 1.579
H -0.606 -1.790 0.393
H 1.784 0.678 -0.160
H -1.091 2.052 -1.633
H -0.560 0.877 -2.844
H -3.728 0.903 -0.506
H -4.912 1.556 -1.652
H -3.576 2.580 -1.096

**O=CN(CCCl)Cc1ccccc1**

Bonds of each atom but hydrogen, with their lengths:
O1: C2 1.216
C2: O1 1.216, N3 1.354, H14 1.100
N3: C2 1.354, C4 1.450, C7 1.452
C4: N3 1.450, C5 1.513, H15 1.088, H16 1.092
C5: C4 1.513, Cl6 1.790, H17 1.087, H18 1.085
Cl6: C5 1.790
C7: N3 1.452, C8 1.509, H19 1.091, H20 1.091
C8: C7 1.509, C9 1.391, C13 1.395
C9: C8 1.391, C10 1.393, H21 1.083
C10: C9 1.393, C11 1.389, H22 1.081
C11: C10 1.389, C12 1.392, H23 1.080
C12: C11 1.392, C13 1.389, H24 1.081
C13: C8 1.395, C12 1.389, H25 1.083

Double bond: O1=C2
Aromatic bonds: C8:C9, C8:C13, C9:C10, C10:C11, C11:C12, C12:C13

Angles: O1–C2–N3 124°, C2–N3–C4 118°, C2–N3–C7 122°, C4–N3–C7 120°, N3–C4–C5 113°, C4–C5–Cl6 111°, N3–C7–C8 113°, C7–C8–C9 121°, C7–C8–C13 120°, C9–C8–C13 119°, C8–C9–C10 121°, C9–C10–C11 120°, C10–C11–C12 120°, C11–C12–C13 120°, C8–C13–C12 120°

25
O=CN(CCCl)Cc1ccccc1
O 2.113 2.535 1.491
C 1.592 2.162 0.457
N 1.241 0.880 0.200
C 1.475 -0.116 1.228
C 2.930 -0.517 1.340
Cl 3.503 -1.313 -0.157
C 0.608 0.492 -1.048
C -0.793 -0.030 -0.847
C -1.141 -1.306 -1.277
C -2.432 -1.791 -1.083
C -3.384 -0.998 -0.455
C -3.042 0.279 -0.019
C -1.753 0.759 -0.213
H 1.357 2.844 -0.374
H 0.852 -0.982 1.012
H 1.173 0.303 2.190
H 3.069 -1.230 2.148
H 3.557 0.353 1.502
H 0.594 1.376 -1.688
H 1.217 -0.264 -1.545
H -0.396 -1.926 -1.760
H -2.690 -2.786 -1.417
H -4.385 -1.374 -0.300
H -3.779 0.899 0.473
H -1.486 1.748 0.137